Conformers of CCOC(=O)COC(=O)c1nc(NCc2cnno2)[nH]c1C (calculated, isolated molecules, atoms numbered as in the SMILES, hydrogens last, ±0.1 kcal/mol)

conformer,shape,energy above the lowest (kcal/mol)
1,C1-C2-O3-C4 179°; C2-O3-C4-O5 -1°; O3-C4-C6-O7 -174°; C4-C6-O7-C8 73°; C6-O7-C8-O9 4°,0.00
2,C1-C2-O3-C4 174°; C2-O3-C4-O5 5°; O3-C4-C6-O7 11°; C4-C6-O7-C8 69°; C6-O7-C8-O9 5°,0.08
3,C1-C2-O3-C4 -178°; C2-O3-C4-O5 -2°; O3-C4-C6-O7 -8°; C4-C6-O7-C8 -72°; C6-O7-C8-O9 -9°,0.41
4,C1-C2-O3-C4 82°; C2-O3-C4-O5 1°; O3-C4-C6-O7 -177°; C4-C6-O7-C8 73°; C6-O7-C8-O9 5°,1.21
5,C1-C2-O3-C4 82°; C2-O3-C4-O5 2°; O3-C4-C6-O7 176°; C4-C6-O7-C8 -73°; C6-O7-C8-O9 -4°,1.50